Computed geometry and vibrations (gas phase, Å, at the energy minimum)

CC(=O)N[C@H]1CCC[C@H]1S(N)(=O)=O, C7H14N2O3S:

27
C7H14N2O3S
H -3.6646 -1.5319 1.2223
O 0.4558 1.7043 1.7384
S 1.6717 1.2784 1.1047
H -0.8979 -1.3888 -2.0890
H 1.3325 2.1174 -1.9871
H 0.8833 -1.5682 -0.1613
H -2.5702 -1.9172 2.5408
H 2.2253 0.2591 -0.8723
C -0.3836 0.7555 -2.2649
H -2.7447 -0.2321 2.0092
C 0.5840 1.5947 -1.3976
N -0.7992 -0.4884 0.4068
H -0.8726 0.3529 0.9553
C 0.3505 -0.6676 -0.4618
H -1.4132 0.9803 -1.9928
C -2.7142 -1.2683 1.6796
O 2.7453 2.1963 0.9019
C 1.2619 0.5673 -0.4660
H 3.2165 0.1583 2.2343
H 0.0465 2.3434 -0.8180
O -1.4605 -2.6346 0.1667
H 0.7797 -1.0605 -2.5256
C -0.0667 -0.7064 -1.9337
C -1.6120 -1.5409 0.6857
H 1.6557 -0.2718 2.7047
N 2.2627 -0.0017 1.9448
H -0.2721 0.9707 -3.3251

Vibrational wavenumbers, cm⁻¹: 28, 46, 65, 84, 94, 116, 161, 176, 204, 226, 274, 298, 355, 398, 410, 461, 518, 521, 568, 606, 625, 641, 649, 687, 802, 834, 876, 904, 911, 950, 960, 988, 1013, 1034, 1053, 1061, 1084, 1098, 1129, 1180, 1197, 1215, 1249, 1269, 1299, 1306, 1316, 1333, 1339, 1361, 1394, 1400, 1411, 1482, 1495, 1496, 1499, 1520, 1557, 1590, 1742, 3050, 3057, 3072, 3081, 3085, 3098, 3115, 3135, 3140, 3142, 3148, 3540, 3598, 3655
Zero-point energy: 589.0 kJ/mol
Entropy at 298.15 K (vibrations below 60 cm^-1 counted as 60): 496.5 J/(mol K)
Rotational constants (GHz): 1.044, 0.551, 0.436

CC(=O)N[C@H]1CCC[C@@H]1S(N)(=O)=O, C7H14N2O3S:

27
C7H14N2O3S
H 3.1908 1.6283 -0.8941
C -2.2634 0.1715 -0.1421
C 2.3715 -0.2621 -0.1379
H 2.3678 -1.2254 -0.6470
C -3.4690 0.7183 0.5687
O -0.7581 -1.0989 2.1020
N 0.0232 -2.4864 0.1313
C 2.4312 0.8982 -1.1640
H 1.1060 0.6613 1.3756
O -2.2756 -0.9221 -0.6904
S 0.4108 -1.5186 1.3884
N -1.1593 0.9656 -0.1256
H 0.2263 -3.4505 0.3495
H -1.1869 1.7837 0.4579
H -0.0583 -0.3237 -1.2610
C 1.0290 1.5356 -1.1719
C 1.0336 -0.0747 0.5696
H 2.6887 0.5180 -2.1503
C 0.1285 0.4757 -0.5440
H 0.6876 1.8208 -2.1645
H -3.5115 0.2432 1.5481
O 1.4822 -2.1606 2.0841
H -4.3612 0.4456 0.0135
H 1.0115 2.4309 -0.5455
H -0.9188 -2.3089 -0.2121
H 3.2017 -0.2624 0.5621
H -3.4284 1.7975 0.6999

Vibrational wavenumbers, cm⁻¹: 51, 60, 91, 108, 118, 142, 168, 189, 230, 274, 306, 330, 371, 408, 414, 467, 500, 516, 549, 575, 605, 622, 672, 702, 778, 796, 882, 921, 942, 959, 976, 1000, 1019, 1040, 1060, 1104, 1121, 1130, 1163, 1171, 1198, 1216, 1264, 1270, 1287, 1302, 1325, 1332, 1346, 1368, 1389, 1391, 1411, 1479, 1495, 1496, 1502, 1522, 1554, 1581, 1736, 3036, 3047, 3055, 3072, 3079, 3094, 3110, 3123, 3135, 3142, 3162, 3436, 3625, 3630
Zero-point energy: 590.6 kJ/mol
Entropy at 298.15 K (vibrations below 60 cm^-1 counted as 60): 482.7 J/(mol K)
Rotational constants (GHz): 0.895, 0.708, 0.471

CP(C)[C@H]1OCO[C@H]2NC[C@H](Cl)[C@@](CN)(B(O)O)[C@]21C, C11H23BClN2O4P:

43
C11H23BClN2O4P
H 3.9466 -0.3449 -0.9550
H 0.0442 -1.8168 -2.2068
O -1.3060 1.0038 1.1500
H -2.7421 -2.3692 1.9426
O -1.5141 1.8312 -0.9950
N 3.4708 -0.1832 -0.0767
C 2.1410 -0.8075 -0.1036
H 1.5594 3.3812 0.6696
C -0.4150 -1.7545 -1.2250
H -0.6234 0.4004 3.6620
H 2.1199 -1.6936 -0.7364
C -0.3518 -0.3263 -0.6742
H -2.1152 -0.7326 0.4416
H -2.2327 -0.2693 3.3425
H -1.5610 -3.3512 1.0505
P -0.4638 -1.4193 2.0682
H -2.1949 0.0330 -1.7284
C 1.1164 0.2357 -0.6064
Cl 2.2195 -0.5714 -3.0818
C -1.2376 0.5529 -1.5933
O 1.3685 2.7310 -0.0075
N -0.6467 0.7620 -2.8681
O 1.4548 1.1078 1.7629
H 1.8807 -1.1081 0.9053
C -1.1164 -0.3268 0.6745
H 0.4288 2.4921 -2.2477
C -1.7225 -2.7594 1.9502
C 0.5805 1.5413 -2.7635
H -1.3074 1.2201 -3.4801
H 4.0360 -0.6028 0.6469
H -1.4572 -2.0702 -1.3140
H -3.0833 1.1901 0.1568
H 1.5276 1.8567 2.3547
C 1.6057 0.7520 -1.9840
C -1.1820 -0.5162 3.4931
H -1.0831 -1.1545 4.3716
H 2.4881 1.3638 -1.8266
H 0.0888 -2.4554 -0.5600
H -1.6045 -3.4196 2.8096
C -2.1167 1.7090 0.2513
H -2.2526 2.7102 0.6499
B 1.2950 1.4427 0.4451
H 0.9579 1.7360 -3.7645

Vibrational wavenumbers, cm⁻¹: 36, 72, 77, 101, 124, 129, 148, 154, 169, 181, 191, 206, 218, 220, 240, 248, 262, 273, 275, 282, 290, 312, 332, 349, 350, 360, 376, 394, 436, 450, 460, 504, 515, 522, 578, 598, 626, 663, 686, 693, 696, 709, 726, 799, 818, 831, 857, 881, 886, 919, 934, 943, 956, 962, 969, 978, 999, 1004, 1014, 1040, 1062, 1068, 1095, 1119, 1124, 1140, 1157, 1191, 1194, 1206, 1226, 1247, 1276, 1289, 1301, 1308, 1312, 1327, 1334, 1342, 1364, 1367, 1378, 1383, 1388, 1410, 1417, 1434, 1442, 1462, 1466, 1474, 1482, 1500, 1503, 1508, 1511, 1519, 1521, 1656, 2923, 2946, 2990, 3021, 3029, 3034, 3050, 3068, 3100, 3108, 3116, 3117, 3127, 3131, 3134, 3150, 3153, 3157, 3509, 3548, 3600, 3867, 3876
Zero-point energy: 946.7 kJ/mol
Entropy at 298.15 K (vibrations below 60 cm^-1 counted as 60): 617.2 J/(mol K)
Rotational constants (GHz): 0.428, 0.260, 0.244

CP(C)[C@H]1OCO[C@H]2NC[C@@H](Cl)[C@@](CN)(B(O)O)[C@@]21C, C11H23BClN2O4P:

43
C11H23BClN2O4P
H 0.9210 -0.0203 -3.1093
H -2.0836 -1.6182 0.3840
H 4.5412 -0.7511 0.7817
H 1.3832 0.5823 -0.8936
H -2.9601 0.3010 -2.4126
B -1.1313 0.3422 2.1822
H 3.0656 -2.9847 1.4217
H 1.1968 1.5387 1.1844
C -2.0689 1.6550 0.1206
C 1.0343 -0.4003 -0.5524
C 3.7353 -0.4016 0.1376
C -3.1223 0.6968 -0.4011
N -2.5739 -0.0426 -1.5456
C -1.1372 -0.0215 -1.6342
H 1.3283 -3.1369 1.1584
H -1.7525 2.2693 -0.7189
H -0.0324 2.6653 1.6899
H -0.7284 0.9260 -2.0204
O -0.7842 -1.0261 -2.5735
O 1.2801 -1.3495 -1.5911
Cl -2.7797 2.8520 1.2604
C 0.5953 -1.0138 -2.7683
C -1.0032 -1.6237 0.2728
N 0.5389 2.7568 -0.3641
H -2.4268 -0.2649 3.4668
H 0.8299 -1.7773 -3.5029
H -3.4332 0.0205 0.3931
C -0.4840 -0.2819 -0.2599
C 2.2377 -2.6729 0.7849
H 3.8407 -0.8520 -0.8490
P 2.1260 -0.8494 0.8908
O -2.4118 0.1121 2.5835
H -0.7413 -2.4198 -0.4205
H 0.7474 0.0083 2.6733
H 1.4339 3.2214 -0.2772
H 2.4171 -2.9986 -0.2372
C -0.8407 0.9368 0.7150
H -0.5636 -1.8534 1.2443
H -0.1387 3.5014 -0.4715
H -3.9985 1.2553 -0.7239
O -0.1389 0.0320 3.0616
C 0.2663 2.0059 0.8693
H 3.8161 0.6815 0.0511

Vibrational wavenumbers, cm⁻¹: 48, 79, 81, 108, 124, 131, 147, 154, 162, 172, 189, 194, 208, 210, 230, 235, 255, 270, 275, 285, 288, 307, 322, 334, 354, 359, 391, 394, 422, 457, 497, 505, 544, 574, 592, 614, 654, 673, 694, 698, 720, 736, 749, 795, 820, 843, 854, 873, 892, 911, 920, 942, 975, 979, 992, 1013, 1026, 1038, 1049, 1062, 1076, 1093, 1102, 1115, 1131, 1139, 1150, 1190, 1195, 1210, 1224, 1241, 1270, 1292, 1299, 1314, 1314, 1330, 1344, 1362, 1376, 1386, 1388, 1413, 1418, 1421, 1426, 1430, 1445, 1461, 1470, 1476, 1485, 1487, 1499, 1514, 1515, 1518, 1535, 1668, 2935, 2963, 3007, 3018, 3033, 3045, 3050, 3075, 3097, 3099, 3124, 3125, 3128, 3128, 3132, 3146, 3153, 3157, 3495, 3559, 3571, 3658, 3841
Zero-point energy: 949.1 kJ/mol
Entropy at 298.15 K (vibrations below 60 cm^-1 counted as 60): 616.8 J/(mol K)
Rotational constants (GHz): 0.428, 0.257, 0.217

O=CCC1CCC1, C6H10O:

17
C6H10O
H 1.6534 0.0232 0.6433
H -1.9021 0.9564 1.2393
C -0.3534 0.1344 -0.2032
C 1.0089 0.7623 0.1642
H 0.2542 -2.7487 -2.1190
H -0.0371 2.5754 0.7953
H 0.7665 1.7958 2.1697
C -0.4100 -1.3329 -0.5485
O 0.7339 -0.8638 -2.6062
C 0.2736 1.6205 1.2166
H -1.4423 -1.6977 -0.5971
C -0.8787 0.5923 1.1756
H -0.8189 0.7210 -0.9963
H 1.5640 1.2619 -0.6241
H -0.7310 -0.1890 1.9225
C 0.2430 -1.6746 -1.8582
H 0.0761 -1.9365 0.2262

Vibrational wavenumbers, cm⁻¹: 72, 134, 139, 197, 317, 396, 576, 695, 717, 777, 812, 910, 924, 936, 947, 976, 997, 1077, 1136, 1164, 1203, 1226, 1257, 1259, 1270, 1279, 1295, 1341, 1408, 1422, 1453, 1484, 1492, 1519, 1778, 2919, 3010, 3043, 3050, 3052, 3067, 3073, 3112, 3126, 3138
Zero-point energy: 389.8 kJ/mol
Entropy at 298.15 K (vibrations below 60 cm^-1 counted as 60): 352.2 J/(mol K)
Rotational constants (GHz): 6.166, 1.645, 1.416

Nc1nc(O)ns1, C2H3N3OS:

10
C2H3N3OS
N -1.7466 -0.0191 -0.4265
H -2.5823 -1.3315 1.2715
C 0.6696 0.3215 -0.3845
O -1.6403 -1.3253 1.4688
H 2.1538 1.4539 -1.1855
N 0.2966 -0.4311 0.6162
S -0.6608 0.8047 -1.3807
H 2.5950 0.4732 0.1313
N 1.9682 0.6338 -0.6382
C -1.0532 -0.5802 0.5276

Vibrational wavenumbers, cm⁻¹: 225, 284, 313, 354, 454, 463, 487, 596, 630, 640, 707, 748, 849, 1030, 1138, 1233, 1341, 1481, 1549, 1598, 1657, 3592, 3714, 3816
Zero-point energy: 172.9 kJ/mol
Entropy at 298.15 K (vibrations below 60 cm^-1 counted as 60): 327.0 J/(mol K)
Rotational constants (GHz): 4.395, 2.107, 1.425